# Tautomeric equilibria (calculated, isolated molecules, 298.15 K, ±0.3 kcal/mol)

| tautomer A | tautomer B | ΔH (A to B) (kcal/mol) | ΔG (A to B) (kcal/mol) |
| --- | --- | --- | --- |
| C=CCNC=C | C=CCN=CC | -4.7 | -5.2 |